# Effects of one substituent, calculated (isolated molecules, 298.15 K, ±0.5 kcal/mol)

## Bond dissociation enthalpy

| substituent | molecule | product | bond dissociation enthalpy (kcal/mol) |
| --- | --- | --- | --- |
| aminomethyl | CCNC(=O)NCCN | C[CH]NC(=O)NCCN + [H] | 93.0 |
| benzyl | CCNC(=O)NCCc1ccccc1 | C[CH]NC(=O)NCCc1ccccc1 + [H] | 92.9 |
| mercapto | CCNC(=O)NCS | C[CH]NC(=O)NCS + [H] | 95.3 |
| acetamido | CCNC(=O)NCNC(C)=O | C[CH]NC(=O)NCNC(C)=O + [H] | 93.6 |
| nitro | CCNC(=O)NC[N+](=O)[O-] | C[CH]NC(=O)NC[N+](=O)[O-] + [H] | 93.6 |
| methoxy | CCNC(=O)NCOC | C[CH]NC(=O)NCOC + [H] | 93.8 |
| phenyl | CCNC(=O)NCc1ccccc1 | C[CH]NC(=O)NCc1ccccc1 + [H] | 93.6 |
| carboxy | CCNC(=O)NCC(=O)O | C[CH]NC(=O)NCC(=O)O + [H] | 93.0 |

## Deprotonation enthalpy

| substituent | molecule | product | deprotonation enthalpy (kcal/mol) |
| --- | --- | --- | --- |
| cyano | N#CC(N)C(=O)NCCO | N#CC([NH-])C(=O)NCCO | 354.4 |
| aminomethyl | NCC(N)C(=O)NCCO | [NH-]C(CN)C(=O)NCCO | 369.2 |
| phenyl | NC(C(=O)NCCO)c1ccccc1 | [NH-]C(C(=O)NCCO)c1ccccc1 | 364.4 |
| amino | NC(N)C(=O)NCCO | [NH-]C(N)C(=O)NCCO | 366.0 |
| isopropyl | CC(C)C(N)C(=O)NCCO | CC(C)C([NH-])C(=O)NCCO | 370.5 |
| methoxy | COC(N)C(=O)NCCO | COC([NH-])C(=O)NCCO | 363.1 |
| methoxymethyl | COCC(N)C(=O)NCCO | COCC([NH-])C(=O)NCCO | 370.1 |
| vinyl | C=CC(N)C(=O)NCCO | C=CC([NH-])C(=O)NCCO | 367.4 |